Reaction energies (calculated, gas phase, 298.15 K, machine-learned potential, ±0.6 kcal/mol)

| reaction | type | heat of reaction (kcal/mol) |
| --- | --- | --- |
| COCCC(C)Cl = CC=CCOC + Cl | loss of hydrogen chloride | 17.4 |
| COCCC(C)Cl + C = CC(C)Cl + CCOC | exchange of groups with methane | 3.3 |
| COCCC(C)Cl + C = CCCOC + CCCl | exchange of groups with methane | 6.6 |
| COCCC(C)Cl + ClCl = COCCC(Cl)CCl + Cl | chlorination of a saturated carbon | -27.3 |
| COCCC(C)Cl + ClCl = COCC(Cl)C(C)Cl + Cl | chlorination of a saturated carbon | -28.1 |
| COCCC(C)Cl + O = COCCC(C)O + Cl | exchange of chlorine for hydroxyl | 4.3 |
| COCCC(C)Cl = C=CCCOC + Cl | loss of hydrogen chloride | 18.9 |
| COCCC(C)N(C)C + ClCl = COCCC(CCl)N(C)C + Cl | chlorination of a saturated carbon | -27.9 |
| COCCC(C)N(C)C + C = CCCOC + CCN(C)C | exchange of groups with methane | 3.9 |
| COCCC(C)N(C)C + ClCl = COC(Cl)CC(C)N(C)C + Cl | chlorination of a saturated carbon | -35.6 |
| COCCC(C)N(C)C + C = CCC(C)N(C)C + COC | exchange of groups with methane | 6.2 |